**Enthalpies of isomers, calculated (gas phase, 298.15 K)**

C14H10N2O (±1.1 kJ/mol):

isomer: enthalpy above the lowest of these (kJ/mol)
C=C/C=C(\CC#N)C(=O)c1ccc(C#N)cc1: 0
C=C/C=C(/CC#N)C(=O)c1ccc(C#N)cc1: 4

C10H11F3N2 (±3 kJ/mol):

CN(/C=C/c1ccncc1)CC(F)(F)F: 0
NC[C@H]1N[C@H]1c1ccc(C(F)(F)F)cc1: 17

C9H14O3 (±0.9 kJ/mol):

O=C(O)C/C=C(\O)CC1CCC1: 0
O=C(O)C/C=C(/O)CC1CCC1: 16

C11H14O2 (±1 kJ/mol):

COC/C(O)=C/Cc1ccccc1: 0
COC/C(O)=C\Cc1ccccc1: 10

C6H10SSi (±0.8 kJ/mol):

[SiH3]/C=C/C=C/C=C/S: 0
[SiH3]/C=C/C=C/C=C\S: 1
[SiH3]/C=C/C=C\C=C\S: 6
[SiH3]/C=C/C=C\C=C/S: 7

C9H16Si (±0.8 kJ/mol):

C#CC/C(C)=C/[Si](C)(C)C: 0
C#CC/C(C)=C\[Si](C)(C)C: 1

C7H6FNO2 (±2 kJ/mol):

CC(=O)Oc1cccc(F)n1: 0
COC(=O)c1ccc(F)nc1: 12
COC(=O)c1ccnc(F)c1: 18
CC(=O)Oc1cc(F)ccn1: 19
COC(=O)c1cccc(F)n1: 21
CC(=O)Oc1ccc(F)nc1: 21
CC(=O)Oc1ccc(F)cn1: 29
CC(=O)Oc1cnccc1F: 46
COC(=O)c1ccc(F)cn1: 47
COC(=O)c1cnccc1F: 49
CC(=O)Oc1ccncc1F: 49
COC(=O)c1ccncc1F: 58

C9H7ClO3 (±2 kJ/mol):

O=Cc1cccc(C(=O)OCCl)c1: 0
O=C(CO)C(=O)c1ccc(Cl)cc1: 52
O=C(O)[C@H]1O[C@@H]1c1ccc(Cl)cc1: 63